## Calculated enthalpies of isomers of C5H10NO2P (gas phase, 298.15 K, ±0.19 kcal/mol)

isomer: ΔH relative to the lowest isomer listed (kcal/mol)
CP(C)[C@H]1NC(=O)[C@@H]1O: 0.6
CP(C)[C@H]1NC(=O)[C@H]1O: 0.0